## Tautomers (calculated, gas phase, 298.15 K, from a machine-learned potential, ±1.7 kJ/mol)

tautomer A	tautomer B	ΔH (A to B) (kJ/mol)	ΔG (A to B) (kJ/mol)	B at equilibrium (%)
C#CC=C(O)OCC(C)C	C#CCC(=O)OCC(C)C	-70.5	-72.4	>99
OC1Cc2[nH]nnc21	OC1Cc2nn[nH]c21	0.0	0.1	49
OC1Cc2n[nH]nc21	OC1Cc2nn[nH]c21	10.4	10.8	1
O=C1C=CN=CC1Cc1ccccc1	Oc1ccncc1Cc1ccccc1	-88.6	-87.2	>99
O=c1cc[nH]cc1Cc1ccccc1	Oc1ccncc1Cc1ccccc1	-8.9	-7.6	95
Cc1nncn1C(=N)O	Cc1nncn1C(N)=O	-61.3	-63.4	>99
CCNC(O)=C(CCN)c1ccccc1	CCNC(=O)C(CCN)c1ccccc1	-78.8	-81.6	>99
CCN=C(O)C(CCN)c1ccccc1	CCNC(=O)C(CCN)c1ccccc1	-66.1	-64.3	>99
O=CC(O)NCO	O=C(CO)NCO	-83.7	-83.4	>99
OC=C(O)NCO	O=C(CO)NCO	-104.4	-105.2	>99
OCN=C(O)CO	O=C(CO)NCO	-54.2	-56.6	>99